Dissociation curves (computed, isolated molecules, molecules kept rigid in the shapes that they have in contact, zero with the same shapes far apart, machine-learned potential, ±0.4 kJ/mol)

**CNC (dimethylamine) and O=S=O (sulfur dioxide), N···S**

{"distance_angstrom": 1.91, "energy_kj_per_mol": -18}
{"distance_angstrom": 2.11, "energy_kj_per_mol": -45}
{"distance_angstrom": 2.31, "energy_kj_per_mol": -50}
{"distance_angstrom": 2.51, "energy_kj_per_mol": -47}
{"distance_angstrom": 2.71, "energy_kj_per_mol": -41}
{"distance_angstrom": 3.01, "energy_kj_per_mol": -32}
{"distance_angstrom": 3.31, "energy_kj_per_mol": -23}
{"distance_angstrom": 3.81, "energy_kj_per_mol": -14}
{"distance_angstrom": 4.31, "energy_kj_per_mol": -8}
{"distance_angstrom": 5.31, "energy_kj_per_mol": -3}
{"distance_angstrom": 6.31, "energy_kj_per_mol": -1}
{"distance_angstrom": 8.31, "energy_kj_per_mol": 0}

**C=CS(C)(=O)=O and CN (methylamine), S···N**

{"distance_angstrom": 3.18, "energy_kj_per_mol": -15}
{"distance_angstrom": 3.38, "energy_kj_per_mol": -26}
{"distance_angstrom": 3.58, "energy_kj_per_mol": -29}
{"distance_angstrom": 3.78, "energy_kj_per_mol": -27}
{"distance_angstrom": 3.98, "energy_kj_per_mol": -24}
{"distance_angstrom": 4.28, "energy_kj_per_mol": -19}
{"distance_angstrom": 4.58, "energy_kj_per_mol": -15}
{"distance_angstrom": 5.08, "energy_kj_per_mol": -9}
{"distance_angstrom": 5.58, "energy_kj_per_mol": -6}
{"distance_angstrom": 6.58, "energy_kj_per_mol": -3}
{"distance_angstrom": 7.58, "energy_kj_per_mol": -2}
{"distance_angstrom": 9.58, "energy_kj_per_mol": -1}

**O=C(O)[C@@H]1CN1 and C (methane), H···C**

{"distance_angstrom": 1.98, "energy_kj_per_mol": -2}
{"distance_angstrom": 2.18, "energy_kj_per_mol": -7}
{"distance_angstrom": 2.38, "energy_kj_per_mol": -8}
{"distance_angstrom": 2.58, "energy_kj_per_mol": -8}
{"distance_angstrom": 2.78, "energy_kj_per_mol": -6}
{"distance_angstrom": 3.08, "energy_kj_per_mol": -5}
{"distance_angstrom": 3.38, "energy_kj_per_mol": -3}
{"distance_angstrom": 3.88, "energy_kj_per_mol": -2}
{"distance_angstrom": 4.38, "energy_kj_per_mol": -1}
{"distance_angstrom": 5.38, "energy_kj_per_mol": 0}
{"distance_angstrom": 6.38, "energy_kj_per_mol": 0}
{"distance_angstrom": 8.38, "energy_kj_per_mol": 0}

**CO[SiH2]P(C)C and C1CCOC1 (tetrahydrofuran), O···C**

{"distance_angstrom": 2.92, "energy_kj_per_mol": -9}
{"distance_angstrom": 3.12, "energy_kj_per_mol": -17}
{"distance_angstrom": 3.32, "energy_kj_per_mol": -19}
{"distance_angstrom": 3.52, "energy_kj_per_mol": -18}
{"distance_angstrom": 3.72, "energy_kj_per_mol": -16}
{"distance_angstrom": 4.02, "energy_kj_per_mol": -12}
{"distance_angstrom": 4.32, "energy_kj_per_mol": -9}
{"distance_angstrom": 4.82, "energy_kj_per_mol": -5}
{"distance_angstrom": 5.32, "energy_kj_per_mol": -3}
{"distance_angstrom": 6.32, "energy_kj_per_mol": -1}
{"distance_angstrom": 7.32, "energy_kj_per_mol": -1}
{"distance_angstrom": 9.32, "energy_kj_per_mol": 0}

**C=COCSC and CN(C)C (trimethylamine), C···N**

{"distance_angstrom": 3.16, "energy_kj_per_mol": -11}
{"distance_angstrom": 3.36, "energy_kj_per_mol": -19}
{"distance_angstrom": 3.56, "energy_kj_per_mol": -21}
{"distance_angstrom": 3.76, "energy_kj_per_mol": -20}
{"distance_angstrom": 3.96, "energy_kj_per_mol": -18}
{"distance_angstrom": 4.26, "energy_kj_per_mol": -14}
{"distance_angstrom": 4.56, "energy_kj_per_mol": -11}
{"distance_angstrom": 5.06, "energy_kj_per_mol": -6}
{"distance_angstrom": 5.56, "energy_kj_per_mol": -4}
{"distance_angstrom": 6.56, "energy_kj_per_mol": -2}
{"distance_angstrom": 7.56, "energy_kj_per_mol": -1}
{"distance_angstrom": 9.56, "energy_kj_per_mol": 0}

**O=S(=O)(O)C[SiH3] and Clc1ccccc1 (chlorobenzene), H···Cl**

{"distance_angstrom": 1.94, "energy_kj_per_mol": -14}
{"distance_angstrom": 2.14, "energy_kj_per_mol": -32}
{"distance_angstrom": 2.34, "energy_kj_per_mol": -36}
{"distance_angstrom": 2.54, "energy_kj_per_mol": -34}
{"distance_angstrom": 2.74, "energy_kj_per_mol": -30}
{"distance_angstrom": 3.04, "energy_kj_per_mol": -22}
{"distance_angstrom": 3.34, "energy_kj_per_mol": -17}
{"distance_angstrom": 3.84, "energy_kj_per_mol": -10}
{"distance_angstrom": 4.34, "energy_kj_per_mol": -6}
{"distance_angstrom": 5.34, "energy_kj_per_mol": -3}
{"distance_angstrom": 6.34, "energy_kj_per_mol": -1}
{"distance_angstrom": 8.34, "energy_kj_per_mol": 0}